Computed positions (Å), a relaxed molecule. Atoms in no particular order

18
C6H7NO4
C -1.458 0.951 2.975
C 0.379 -0.389 -1.101
N -0.452 0.318 0.971
H -1.699 -0.606 -0.388
C 0.207 -0.970 -2.295
C -0.094 1.455 3.330
H 1.766 -1.741 -4.927
C 1.345 -1.092 -3.228
H 1.354 -0.010 -0.823
H 0.234 2.201 2.612
O 0.976 -1.700 -4.373
H 0.630 0.644 3.302
O -1.620 0.357 1.739
C -0.702 -0.245 -0.152
O 2.467 -0.706 -3.019
H -0.153 1.881 4.325
O -2.430 1.014 3.667
H -0.748 -1.361 -2.615

Bonds of each atom but hydrogen, with their lengths:
C1: C6 1.497, O13 1.381, O17 1.195
C2: C5 1.339, H9 1.082, C14 1.446
N3: O13 1.398, C14 1.281
C5: C2 1.339, C8 1.477, H18 1.080
C6: C1 1.497, H10 1.086, H12 1.088, H16 1.084
C8: C5 1.477, O11 1.348, O15 1.205
O11: H7 0.966, C8 1.348
O13: C1 1.381, N3 1.398
C14: C2 1.446, N3 1.281, H4 1.086
O15: C8 1.205
O17: C1 1.195

Double bonds: C1=O17, C2=C5, N3=C14, C8=O15

SMILES: CC(=O)O/N=C/C=C/C(=O)O

Atoms in the order of the SMILES: C6, C1, O17, O13, N3, C14, C2, C5, C8, O15, O11